# Calculated conformers (isolated molecules, atoms numbered as in the SMILES, hydrogens last, ±0.1 kcal/mol)

## NS(=O)(=O)[C@@]1(CNc2c[nH]nn2)CCSC1

conformer  shape                                                                                                                        energy above the lowest (kcal/mol)
1          H17-N1-S2-O3 -158°; N1-S2-C5-C6 -52°; S2-C5-C6-N7 -68°; C5-C6-N7-C8 91°; C6-N7-C8-C9 -169°; hydrogen bond N1-H···N12 2.04 Å  0.00
2          H17-N1-S2-O3 38°; N1-S2-C5-C6 -79°; S2-C5-C6-N7 54°; C5-C6-N7-C8 115°; C6-N7-C8-C9 149°                                      0.50
3          H17-N1-S2-O3 128°; N1-S2-C5-C6 66°; S2-C5-C6-N7 75°; C5-C6-N7-C8 169°; C6-N7-C8-C9 162°; hydrogen bond N7-H···O4 2.13 Å      0.57
4          H17-N1-S2-O3 -136°; N1-S2-C5-C6 69°; S2-C5-C6-N7 75°; C5-C6-N7-C8 146°; C6-N7-C8-C9 151°; hydrogen bond N7-H···O3 2.24 Å     0.69
5          H17-N1-S2-O3 126°; N1-S2-C5-C6 -178°; S2-C5-C6-N7 76°; C5-C6-N7-C8 166°; C6-N7-C8-C9 159°; hydrogen bond N7-H···O3 2.19 Å    0.83

## CN([C@@H]1CCC[C@@H]1C(=O)Cc1ccnnc1)C(F)(F)F

conformer  shape                                                                                            energy above the lowest (kcal/mol)
1          C1-N2-C3-C4 19°; C6-C7-C8-O9 -30°; C7-C8-C10-C11 145°; C8-C10-C11-C12 65°; C1-N2-C17-F18 168°    0.00
2          C1-N2-C3-C4 17°; C6-C7-C8-O9 -34°; C7-C8-C10-C11 155°; C8-C10-C11-C12 -105°; C1-N2-C17-F18 169°  0.25
3          C1-N2-C3-C4 -18°; C6-C7-C8-O9 -18°; C7-C8-C10-C11 124°; C8-C10-C11-C12 55°; C1-N2-C17-F18 -64°   0.90
4          C1-N2-C3-C4 12°; C6-C7-C8-O9 -61°; C7-C8-C10-C11 65°; C8-C10-C11-C12 73°; C1-N2-C17-F18 51°      1.57

## CN([C@@H]1CCC[C@H]1C(=O)Cc1ccnnc1)C(F)(F)F

conformer  shape                                                                                           energy above the lowest (kcal/mol)
1          C1-N2-C3-C4 47°; C6-C7-C8-O9 8°; C7-C8-C10-C11 64°; C8-C10-C11-C12 65°; C1-N2-C17-F18 -70°      0.00
2          C1-N2-C3-C4 47°; C6-C7-C8-O9 15°; C7-C8-C10-C11 -161°; C8-C10-C11-C12 108°; C1-N2-C17-F18 49°   0.54
3          C1-N2-C3-C4 -91°; C6-C7-C8-O9 55°; C7-C8-C10-C11 -69°; C8-C10-C11-C12 107°; C1-N2-C17-F18 58°   0.80
4          C1-N2-C3-C4 71°; C6-C7-C8-O9 86°; C7-C8-C10-C11 163°; C8-C10-C11-C12 64°; C1-N2-C17-F18 -168°   0.94
5          C1-N2-C3-C4 43°; C6-C7-C8-O9 14°; C7-C8-C10-C11 -156°; C8-C10-C11-C12 -66°; C1-N2-C17-F18 -71°  1.00